Calculated conformers of CO/C(Cc1ccco1)=N\Cc1ccco1 (isolated molecules, atoms numbered as in the SMILES, hydrogens last, machine-learned potential, ±0.4 kJ/mol)

conformer: shape | relative energy (kJ/mol)
1: C1-O2-C3-C4 4°; O2-C3-C4-C5 74°; C3-C4-C5-C6 32°; C3-N10-C11-C12 -178°; N10-C11-C12-C13 1° | 0.0
2: C1-O2-C3-C4 8°; O2-C3-C4-C5 71°; C3-C4-C5-C6 34°; C3-N10-C11-C12 82°; N10-C11-C12-C13 -97° | 3.7
3: C1-O2-C3-C4 18°; O2-C3-C4-C5 81°; C3-C4-C5-C6 93°; C3-N10-C11-C12 178°; N10-C11-C12-C13 -2° | 4.3
4: C1-O2-C3-C4 -2°; O2-C3-C4-C5 62°; C3-C4-C5-C6 -142°; C3-N10-C11-C12 178°; N10-C11-C12-C13 -2° | 4.4